# Tautomeric equilibria (computed, gas phase, 298.15 K, ±0.019 eV)

tautomer A: tautomer B, ΔH (A to B) (eV), ΔG (A to B) (eV)
CC(=O)N=c1cc(S)[nH][nH]1: CC(=O)Nc1cc(S)[nH]n1, -0.786, -0.814
C=C(O)N=c1cc(S)[nH][nH]1: CC(=O)Nc1cc(S)[nH]n1, -1.845, -1.899
CC(=O)Nc1cc(S)n[nH]1: CC(=O)Nc1cc(S)[nH]n1, -0.013, -0.025
C=C(O)Nc1cc(=S)[nH][nH]1: CC(=O)Nc1cc(S)[nH]n1, -1.542, -1.607
CC(O)=NC1=NN=CC1: CC(=O)Nc1cc[nH]n1, -0.923, -0.963
CC(=O)N=C1CC=NN1: CC(=O)Nc1cc[nH]n1, -0.689, -0.710
C=C(O)Nc1ccn[nH]1: CC(=O)Nc1cc[nH]n1, -1.185, -1.203
C=C(O)N=C1CC=NN1: CC(=O)Nc1cc[nH]n1, -1.627, -1.648